Computed positions (Å) and forces (kJ/mol/Å, ±0.9), one bond to hydrogen stretched or pressed. Atoms in the order of the SMILES, hydrogens last

molecule                     bond    relaxed length (Å)  length (Å)  force on H, away from its neighbour (kJ/mol/Å)  energy above the relaxed shape (kJ/mol)
C[S@](=O)/C=C\C(=O)Cc1ccco1  C4–H17  1.085               1.410       -448.4                                          98.6

C[S@](=O)/C=C\C(=O)Cc1ccco1

atom x y z Fx Fy Fz
C1 0.168 2.328 -2.952 1.7 -3.7 1.5
S2 -0.876 2.962 -1.628 24.4 28.3 16.0
O3 -0.592 4.413 -1.530 -9.8 -6.3 -7.4
C4 0.065 2.243 -0.286 251.9 262.9 158.2
C5 -0.102 1.032 0.257 17.7 16.2 18.3
C6 -1.067 0.059 -0.299 -3.8 4.9 -6.4
O7 -1.541 0.209 -1.409 -1.7 -3.4 -0.5
C8 -1.467 -1.113 0.581 1.2 -1.3 0.0
C9 -0.298 -1.807 1.176 -0.6 -0.1 -3.0
C10 0.110 -2.043 2.448 -1.8 1.4 3.8
C11 1.350 -2.754 2.349 1.9 -1.4 2.5
C12 1.598 -2.889 1.026 0.9 -0.3 -3.1
O13 0.606 -2.317 0.291 -1.7 0.7 0.5
H14 1.182 2.682 -2.782 0.4 0.6 0.4
H15 0.109 1.243 -2.971 -0.5 1.1 0.4
H16 -0.228 2.752 -3.871 -1.2 1.0 -0.9
H17 0.941 3.201 0.264 -281.1 -300.5 -178.3
H18 0.456 0.753 1.141 0.2 -1.3 -1.5
H19 -2.089 -0.731 1.393 0.6 0.1 0.2
H20 -2.070 -1.786 -0.027 1.1 1.1 0.0
H21 -0.410 -1.751 3.343 0.8 -0.1 -1.2
H22 1.966 -3.115 3.152 -0.5 0.4 0.0
H23 2.392 -3.344 0.464 0.3 -0.1 0.6